**Reaction thermochemistry, computed (isolated molecules, 298.15 K, ±0.5 to 1.2 kcal/mol)**

| reaction | type | ΔH (kcal/mol) |
| --- | --- | --- |
| COCc1nc[nH]n1 + O[N+](=O)[O-] (nitric acid) -> COCc1n[nH]c([N+](=O)[O-])n1 + O (water) | nitration of the aromatic ring with nitric acid | -22.2 |
| COCc1nc[nH]n1 + ClCl (chlorine) -> COC(Cl)c1nc[nH]n1 + Cl (hydrogen chloride) | chlorination of a saturated carbon | -31.2 |
| COCc1nc[nH]n1 + ClCl (chlorine) -> COCc1n[nH]c(Cl)n1 + Cl (hydrogen chloride) | chlorination of the aromatic ring | -26.4 |
| O=C(NC1CNC2CCCC2C1)c1ccccc1 + ClCl (chlorine) -> O=C(NC1CNC2CCCC2C1)c1cccc(Cl)c1 + Cl (hydrogen chloride) | chlorination of the aromatic ring | -26.9 |
| O=C(NC1CNC2CCCC2C1)c1ccccc1 + O[N+](=O)[O-] (nitric acid) -> O=C(NC1CNC2CCCC2C1)c1ccccc1[N+](=O)[O-] + O (water) | nitration of the aromatic ring with nitric acid | -23.6 |
| O=C(NC1CNC2CCCC2C1)c1ccccc1 + ClCl (chlorine) -> O=C(NC1CNC2CCCC2C1Cl)c1ccccc1 + Cl (hydrogen chloride) | chlorination of a saturated carbon | -29.3 |
| O=C(NC1CNC2CCCC2C1)c1ccccc1 + ClCl (chlorine) -> O=C(NC1CNC2CCCC2C1)c1ccc(Cl)cc1 + Cl (hydrogen chloride) | chlorination of the aromatic ring | -27.1 |
| Cc1ccc2ccc(COc3cc(S(C)(=O)=O)n[nH]3)cc2n1 + ClCl (chlorine) -> Cc1ccc2ccc(COc3cc(S(=O)(=O)CCl)n[nH]3)cc2n1 + Cl (hydrogen chloride) | chlorination of a saturated carbon | -23.6 |
| Cc1ccc2ccc(COc3cc(S(C)(=O)=O)n[nH]3)cc2n1 + C (methane) -> COc1cc(S(C)(=O)=O)n[nH]1 + Cc1ccc2ccc(C)nc2c1 | exchange of groups with methane | 4.2 |
| Cc1ccc2ccc(COc3cc(S(C)(=O)=O)n[nH]3)cc2n1 + ClCl (chlorine) -> Cc1ccc2c(Cl)cc(COc3cc(S(C)(=O)=O)n[nH]3)cc2n1 + Cl (hydrogen chloride) | chlorination of the aromatic ring | -28.9 |
| Cc1ccc2ccc(COc3cc(S(C)(=O)=O)n[nH]3)cc2n1 + ClCl (chlorine) -> Cc1nc2cc(COc3cc(S(C)(=O)=O)n[nH]3)ccc2cc1Cl + Cl (hydrogen chloride) | chlorination of the aromatic ring | -28.6 |
| O=[N+]([O-])CS(=O)(=O)NCF + ClCl (chlorine) -> O=[N+]([O-])CS(=O)(=O)NC(F)Cl + Cl (hydrogen chloride) | chlorination of a saturated carbon | -26.7 |
| O=[N+]([O-])CS(=O)(=O)NCF + ClCl (chlorine) -> O=[N+]([O-])C(Cl)S(=O)(=O)NCF + Cl (hydrogen chloride) | chlorination of a saturated carbon | -19.9 |
| O=[N+]([O-])CS(=O)(=O)NCF + 3 [H][H] (hydrogen) -> NCS(=O)(=O)NCF + 2 O (water) | reduction of the nitro group with hydrogen | -113.3 |
| N#CNCC(=O)O -> CNC#N + O=C=O (carbon dioxide) | loss of carbon dioxide | -7.1 |
| N#CNCC(=O)O + C (methane) -> CC(=O)O (acetic acid) + CNC#N | exchange of groups with methane | 2.0 |
| N#CNCC(=O)O + CN (methylamine) -> CNC(=O)CNC#N + O (water) | condensation of the acid with methylamine | -8.2 |
| N#CNCC(=O)O + ClCl (chlorine) -> N#CNC(Cl)C(=O)O + Cl (hydrogen chloride) | chlorination of a saturated carbon | -26.5 |
| NCOC(=O)C(O)F + ClCl (chlorine) -> NC(Cl)OC(=O)C(O)F + Cl (hydrogen chloride) | chlorination of a saturated carbon | -28.5 |
| NCOC(=O)C(O)F + ClCl (chlorine) -> NCOC(=O)C(O)(F)Cl + Cl (hydrogen chloride) | chlorination of a saturated carbon | -28.5 |
| NCOC(=O)C(O)F + C (methane) -> CC(=O)OCN + OCF | exchange of groups with methane | 2.9 |
| NCOC(=O)C(O)F + C (methane) -> CC(O)F + NCOC=O | exchange of groups with methane | 3.3 |
| O=C(NC(O)Cc1ccccc1)c1ccccc1 + O[N+](=O)[O-] (nitric acid) -> O=C(NC(O)Cc1cccc([N+](=O)[O-])c1)c1ccccc1 + O (water) | nitration of the aromatic ring with nitric acid | -30.2 |
| O=C(NC(O)Cc1ccccc1)c1ccccc1 + ClCl (chlorine) -> O=C(NC(O)(Cl)Cc1ccccc1)c1ccccc1 + Cl (hydrogen chloride) | chlorination of a saturated carbon | -33.3 |
| O=C(NC(O)Cc1ccccc1)c1ccccc1 + C (methane) -> Cc1ccccc1 (toluene) + O=CNC(O)Cc1ccccc1 | exchange of groups with methane | 10.6 |
| O=C(NC(O)Cc1ccccc1)c1ccccc1 + O[N+](=O)[O-] (nitric acid) -> O=C(NC(O)Cc1ccccc1)c1cccc([N+](=O)[O-])c1 + O (water) | nitration of the aromatic ring with nitric acid | -30.4 |
| CNC(=O)C[SiH3] + O (water) -> CN (methylamine) + O=C(O)C[SiH3] | hydrolysis of the C(=O)-N bond | 6.9 |
| CNC(=O)C[SiH3] + ClCl (chlorine) -> O=C(C[SiH3])NCCl + Cl (hydrogen chloride) | chlorination of a saturated carbon | -28.5 |
| CNC(=O)C[SiH3] + C (methane) -> CNC(C)=O (N-methylacetamide) + C[SiH3] | exchange of groups with methane | 1.3 |
| CNC(=O)C[SiH3] + C (methane) -> CC[SiH3] + CNC=O | exchange of groups with methane | 10.3 |